Effects of one substituent (calculated, isolated molecules, 298.15 K, ±2 kJ/mol)

**Bond dissociation enthalpy**

substituent,molecule,product,bond dissociation enthalpy (kJ/mol)
cyclopropyl,CC(C)CNC(=O)NCC1CC1,CC(C)[CH]NC(=O)NCC1CC1 + [H],391.0
tert-butyl,CC(C)CNC(=O)NCC(C)(C)C,CC(C)[CH]NC(=O)NCC(C)(C)C + [H],391.1
isopropyl,CC(C)CNC(=O)NCC(C)C,CC(C)[CH]NC(=O)NCC(C)C + [H],391.2
H,CNC(=O)NCC(C)C,CNC(=O)N[CH]C(C)C + [H],391.7
ethynyl,C#CCNC(=O)NCC(C)C,C#CCNC(=O)N[CH]C(C)C + [H],392.4
methoxy,COCNC(=O)NCC(C)C,COCNC(=O)N[CH]C(C)C + [H],392.8
hydroxymethyl,CC(C)CNC(=O)NCCO,CC(C)[CH]NC(=O)NCCO + [H],393.3
methoxycarbonyl,COC(=O)CNC(=O)NCC(C)C,COC(=O)CNC(=O)N[CH]C(C)C + [H],393.4
trifluoromethyl,CC(C)CNC(=O)NCC(F)(F)F,CC(C)[CH]NC(=O)NCC(F)(F)F + [H],393.9
formyl,CC(C)CNC(=O)NCC=O,CC(C)[CH]NC(=O)NCC=O + [H],394.2
acetyl,CC(=O)CNC(=O)NCC(C)C,CC(=O)CNC(=O)N[CH]C(C)C + [H],394.6
hydroxy,CC(C)CNC(=O)NCO,CC(C)[CH]NC(=O)NCO + [H],394.9
aminomethyl,CC(C)CNC(=O)NCCN,CC(C)[CH]NC(=O)NCCN + [H],395.5
carbamoyl,CC(C)CNC(=O)NCC(N)=O,CC(C)[CH]NC(=O)NCC(N)=O + [H],395.8
methylthio,CSCNC(=O)NCC(C)C,CSCNC(=O)N[CH]C(C)C + [H],396.3
methylsulfonyl,CC(C)CNC(=O)NCS(C)(=O)=O,CC(C)[CH]NC(=O)NCS(C)(=O)=O + [H],396.3
phenyl,CC(C)CNC(=O)NCc1ccccc1,CC(C)[CH]NC(=O)NCc1ccccc1 + [H],396.8
acetoxy,CC(=O)OCNC(=O)NCC(C)C,CC(=O)OCNC(=O)N[CH]C(C)C + [H],397.8
chloro,CC(C)CNC(=O)NCCl,CC(C)[CH]NC(=O)NCCl + [H],398.2
mercapto,CC(C)CNC(=O)NCS,CC(C)[CH]NC(=O)NCS + [H],404.0

substituent,molecule,product,bond dissociation enthalpy (kJ/mol)
isopropyl,CC(C)CSSCC(=O)O,CC(C)CSS[CH]C(=O)O + [H],366.1
methyl,CCSSCC(=O)O,CCSS[CH]C(=O)O + [H],366.2
H,CSSCC(=O)O,CSS[CH]C(=O)O + [H],367.4
4-nitrophenyl,O=C(O)CSSCc1ccc([N+](=O)[O-])cc1,O=C(O)[CH]SSCc1ccc([N+](=O)[O-])cc1 + [H],368.4
methylsulfinyl,CS(=O)CSSCC(=O)O,CS(=O)CSS[CH]C(=O)O + [H],374.1
methylsulfonyl,CS(=O)(=O)CSSCC(=O)O,CS(=O)(=O)CSS[CH]C(=O)O + [H],376.9

**Proton affinity**

substituent,molecule,product,proton affinity (kJ/mol)
difluoromethyl,O=C(O)C(CC(F)F)c1ccc([N+](=O)[O-])cc1,O=[N+]([O-])c1ccc(C(CC(F)F)C(O)=[OH+])cc1,795.3
H,CC(C(=O)O)c1ccc([N+](=O)[O-])cc1,CC(C(O)=[OH+])c1ccc([N+](=O)[O-])cc1,797.4
ethynyl,C#CCC(C(=O)O)c1ccc([N+](=O)[O-])cc1,C#CCC(C(O)=[OH+])c1ccc([N+](=O)[O-])cc1,798.0
cyclopropyl,O=C(O)C(CC1CC1)c1ccc([N+](=O)[O-])cc1,O=[N+]([O-])c1ccc(C(CC2CC2)C(O)=[OH+])cc1,807.9
allyl,C=CCCC(C(=O)O)c1ccc([N+](=O)[O-])cc1,C=CCCC(C(O)=[OH+])c1ccc([N+](=O)[O-])cc1,817.4
carboxymethyl,O=C(O)CCC(C(=O)O)c1ccc([N+](=O)[O-])cc1,O=C(O)CCC(C(O)=[OH+])c1ccc([N+](=O)[O-])cc1,865.4